# Conformers (calculated, isolated molecules, atoms numbered as in the SMILES, hydrogens last, ±0.004 eV)

## N#CCCC[SiH3]

| conformer | shape | relative energy (eV) |
| --- | --- | --- |
| 1 | C2-C3-C4-C5 62°; C3-C4-C5-Si6 -180° | 0.000 |
| 2 | C2-C3-C4-C5 -180°; C3-C4-C5-Si6 -180° | 0.016 |
| 3 | C2-C3-C4-C5 58°; C3-C4-C5-Si6 65° | 0.026 |
| 4 | C2-C3-C4-C5 -178°; C3-C4-C5-Si6 -69° | 0.050 |
| 5 | C2-C3-C4-C5 -75°; C3-C4-C5-Si6 66° | 0.093 |

## N#CCCCc1ccc(F)cc1

| conformer | shape | relative energy (eV) |
| --- | --- | --- |
| 1 | C2-C3-C4-C5 -58°; C3-C4-C5-C6 -57°; C4-C5-C6-C7 102° | 0.000 |
| 2 | C2-C3-C4-C5 62°; C3-C4-C5-C6 180°; C4-C5-C6-C7 -88° | 0.046 |
| 3 | C2-C3-C4-C5 -179°; C3-C4-C5-C6 -61°; C4-C5-C6-C7 -70° | 0.051 |
| 4 | C2-C3-C4-C5 180°; C3-C4-C5-C6 180°; C4-C5-C6-C7 -89° | 0.070 |
| 5 | C2-C3-C4-C5 77°; C3-C4-C5-C6 -61°; C4-C5-C6-C7 -70° | 0.114 |

## N#CCCCc1ccccc1

| conformer | shape | relative energy (eV) |
| --- | --- | --- |
| 1 | C2-C3-C4-C5 59°; C3-C4-C5-C6 58°; C4-C5-C6-C7 -103° | 0.000 |
| 2 | C2-C3-C4-C5 -179°; C3-C4-C5-C6 -61°; C4-C5-C6-C7 -70° | 0.044 |
| 3 | C2-C3-C4-C5 -62°; C3-C4-C5-C6 180°; C4-C5-C6-C7 88° | 0.046 |
| 4 | C2-C3-C4-C5 180°; C3-C4-C5-C6 -180°; C4-C5-C6-C7 -89° | 0.067 |
| 5 | C2-C3-C4-C5 180°; C3-C4-C5-C6 180°; C4-C5-C6-C7 -180° | 0.115 |

## N#CCCOc1ccccc1

| conformer | shape | relative energy (eV) |
| --- | --- | --- |
| 1 | C2-C3-C4-O5 180°; C3-C4-O5-C6 180°; C4-O5-C6-C7 180° | 0.000 |
| 2 | C2-C3-C4-O5 -66°; C3-C4-O5-C6 179°; C4-O5-C6-C7 2° | 0.025 |
| 3 | C2-C3-C4-O5 -179°; C3-C4-O5-C6 -79°; C4-O5-C6-C7 178° | 0.040 |

## N#CCCS

| conformer | shape | relative energy (eV) |
| --- | --- | --- |
| 1 | C2-C3-C4-S5 65°; C3-C4-S5-H10 -64° | 0.000 |
| 2 | C2-C3-C4-S5 179°; C3-C4-S5-H10 68° | 0.023 |
| 3 | C2-C3-C4-S5 -63°; C3-C4-S5-H10 -71° | 0.061 |
| 4 | C2-C3-C4-S5 -179°; C3-C4-S5-H10 -177° | 0.064 |
| 5 | C2-C3-C4-S5 -67°; C3-C4-S5-H10 177° | 0.102 |

## N#CCCc1ccc(F)cc1

| conformer | shape | relative energy (eV) |
| --- | --- | --- |
| 1 | C2-C3-C4-C5 -65°; C3-C4-C5-C6 -89° | 0.000 |
| 2 | C2-C3-C4-C5 -180°; C3-C4-C5-C6 -89° | 0.006 |